Conformers (computed, gas phase, atoms numbered as in the SMILES, hydrogens last, ±0.1 kcal/mol)

O=C1CC[C@H]1[C@H]1CO1

conformer	shape	energy above the lowest (kcal/mol)
1	C4-C5-C6-C7 -41°	0.00
2	C4-C5-C6-C7 -159°	0.73

COC/C=C/C=C/C=C/C#N

conformer	shape	energy above the lowest (kcal/mol)
1	C1-O2-C3-C4 70°; O2-C3-C4-C5 -124°; C4-C5-C6-C7 180°; C6-C7-C8-C9 -180°	0.00
2	C1-O2-C3-C4 -177°; O2-C3-C4-C5 -126°; C4-C5-C6-C7 -179°; C6-C7-C8-C9 -180°	0.17
3	C1-O2-C3-C4 79°; O2-C3-C4-C5 121°; C4-C5-C6-C7 -179°; C6-C7-C8-C9 -180°	1.43
4	C1-O2-C3-C4 179°; O2-C3-C4-C5 -1°; C4-C5-C6-C7 -28°; C6-C7-C8-C9 180°	2.68
5	C1-O2-C3-C4 -177°; O2-C3-C4-C5 -127°; C4-C5-C6-C7 -28°; C6-C7-C8-C9 180°	3.28